Bond dissociation enthalpies, calculated (isolated molecules, 298.15 K, ±0.02 eV)

O=CC1NC1[N+](=O)[O-]

bond  radicals formed                                bond dissociation enthalpy (eV)
C-H   O=CC1N[C]1[N+](=O)[O-] + hydrogen atom, [H]    4.635
N-H   O=CC1[N]C1[N+](=O)[O-] + hydrogen atom, [H]    4.362
C-H   O=C[C]1NC1[N+](=O)[O-] + hydrogen atom, [H]    4.339
C-H   O=[C]C1NC1[N+](=O)[O-] + hydrogen atom, [H]    3.986
C-C   formyl radical, [CH]=O + O=[N+]([O-])C1[CH]N1  3.808
C-N   O=CC1[CH]N1 + O=[N+][O-]                       2.780

CP(C)N1C=CCC1

bond  radicals formed                         bond dissociation enthalpy (eV)
C-H   CP(C)N1C=[C]CC1 + hydrogen atom, [H]    5.097
C-H   CP(C)N1[C]=CCC1 + hydrogen atom, [H]    5.038
C-H   [CH2]P(C)N1C=CCC1 + hydrogen atom, [H]  4.221
C-H   CP(C)N1[CH]CC=C1 + hydrogen atom, [H]   3.849
C-H   CP(C)N1C=C[CH]C1 + hydrogen atom, [H]   3.488
C-P   methyl radical, [CH3] + C[P]N1C=CCC1    3.047
N-P   C[P]C + C1=C[N]CC1                      2.566

NCC1CCCC1CO

bond  radicals formed                          bond dissociation enthalpy (eV)
O-H   NCC1CCCC1C[O] + hydrogen atom, [H]       4.717
N-H   [NH]CC1CCCC1CO + hydrogen atom, [H]      4.376
C-O   [CH2]C1CCCC1CN + hydroxyl radical, [OH]  4.250
C-H   NCC1[CH]CCC1CO + hydrogen atom, [H]      4.181
C-H   NCC1CC[CH]C1CO + hydrogen atom, [H]      4.181
C-H   NCC1CCC[C]1CO + hydrogen atom, [H]       4.181
C-H   NCC1C[CH]CC1CO + hydrogen atom, [H]      4.174
C-H   NC[C]1CCCC1CO + hydrogen atom, [H]       4.129
C-H   NCC1CCCC1[CH]O + hydrogen atom, [H]      4.044
C-H   N[CH]C1CCCC1CO + hydrogen atom, [H]      4.036
C-N   amino radical, [NH2] + [CH2]C1CCCC1CO    3.887
C-C   NCC1[CH]CCC1 + [CH2]O                    3.800
C-C   [CH2]N + OCC1[CH]CCC1                    3.608